# Calculated geometry and vibrations of C=C/C=C/CC(=O)OC, C7H10O2 (gas phase, Å, at the energy minimum)

19
C7H10O2
H -0.9040 3.9816 1.8407
C -1.0301 4.0558 0.7686
C 0.9405 -0.4419 0.1089
H 1.9883 -0.4995 -0.2018
H 0.5210 -4.7761 0.3529
C -0.6577 3.0570 -0.0400
H 0.9372 -0.5007 1.1963
H 0.1711 0.9166 -1.4464
C 0.3140 0.8227 -0.3766
C 0.1076 -3.9956 -0.2748
H -0.9767 -3.9799 -0.2055
C -0.0672 1.8169 0.4337
H 0.3956 -4.1419 -1.3124
O -0.4749 -1.7014 -1.3925
C 0.2746 -1.6750 -0.4515
H -0.7930 3.1541 -1.1112
H -1.4649 4.9638 0.3794
H 0.0633 1.7142 1.5067
O 0.6552 -2.7706 0.2256

Harmonic vibrations (cm^-1): 26, 46, 112, 146, 158, 179, 207, 265, 320, 365, 446, 546, 588, 643, 715, 838, 904, 922, 945, 974, 979, 1028, 1033, 1116, 1174, 1186, 1210, 1225, 1244, 1298, 1319, 1330, 1385, 1456, 1464, 1480, 1497, 1509, 1655, 1715, 1799, 3030, 3066, 3106, 3139, 3148, 3148, 3161, 3172, 3180, 3244
Zero-point energy: 411.8 kJ/mol
Entropy at 298.15 K (vibrations below 60 cm^-1 counted as 60): 417.3 J/(mol K)
Rotational constants (GHz): 6.354, 0.554, 0.535